Distorted molecules: computed positions (nm), relaxed positions (nm), forces (kJ/mol/nm, ±9) and work on the way back, half of force times distance (kJ/mol); atoms in the order of the SMILES, hydrogens last

## Nc1ccc(/C=C\[C@@H]2C[C@@H]2B(O)O)cc1

{"atoms": ["N", "C", "C", "C", "C", "C", "C", "C", "C", "C", "B", "O", "O", "C", "C", "H", "H", "H", "H", "H", "H", "H", "H", "H", "H", "H", "H", "H", "H"],
 "positions": [[-0.2819, -0.1542, -0.2865], [-0.1609, -0.119, -0.2218], [-0.1251, 0.0066, -0.1934], [0.0167, 0.0388, -0.1276], [0.0652, -0.0712, -0.0732], [0.2011, -0.0456, -0.0092], [0.2198, 0.0594, 0.0777], [0.1444, 0.1861, 0.0923], [0.1203, 0.2427, 0.2432], [0.0096, 0.1703, 0.1677], [-0.0463, 0.0247, 0.2066], [0.0075, -0.0298, 0.3167], [-0.1581, -0.0331, 0.1387], [0.0453, -0.2031, -0.1033], [-0.0764, -0.2214, -0.1539], [-0.2894, -0.2434, -0.3068], [-0.3036, -0.0896, -0.3604], [-0.1718, 0.0895, -0.2513], [0.0319, 0.1353, -0.1345], [0.2586, -0.1332, -0.0127], [0.322, 0.0577, 0.1235], [0.1573, 0.2472, 0.0165], [0.1575, 0.1875, 0.3209], [0.1254, 0.3323, 0.2388], [-0.0602, 0.2417, 0.121], [-0.0278, -0.1199, 0.3232], [-0.1811, 0.0168, 0.0696], [0.1005, -0.2817, -0.0424], [-0.1149, -0.3348, -0.1623]],
 "relaxed_positions": [[-0.2797, -0.1505, -0.2823], [-0.1583, -0.124, -0.2189], [-0.1117, 0.0071, -0.2062], [0.0058, 0.0342, -0.1373], [0.0805, -0.068, -0.0778], [0.2019, -0.0447, 0.0012], [0.2315, 0.0622, 0.0769], [0.1465, 0.1824, 0.097], [0.1203, 0.2356, 0.2338], [0.0065, 0.1718, 0.1568], [-0.0496, 0.0343, 0.2049], [0.0084, -0.027, 0.3122], [-0.1576, -0.0275, 0.1484], [0.0345, -0.199, -0.0945], [-0.0829, -0.2271, -0.1626], [-0.2887, -0.2444, -0.3173], [-0.3061, -0.0827, -0.3517], [-0.1673, 0.0881, -0.2518], [0.04, 0.1364, -0.1308], [0.2728, -0.1267, 0.0016], [0.3259, 0.0606, 0.1301], [0.1561, 0.2586, 0.0204], [0.1581, 0.1783, 0.3173], [0.1192, 0.3426, 0.2474], [-0.0648, 0.2405, 0.1129], [-0.0325, -0.112, 0.3292], [-0.1835, 0.011, 0.0645], [0.0911, -0.2805, -0.0513], [-0.1169, -0.3294, -0.172]],
 "forces": [[1494.0, 5106.0, 1757.0], [317.0, -2479.0, 1973.0], [3300.0, 3320.0, -733.0], [-8373.0, -4708.0, -2861.0], [7299.0, 2327.0, 1132.0], [-2884.0, 1587.0, 1708.0], [2825.0, -1242.0, -949.0], [-1138.0, -4142.0, 6029.0], [-1131.0, -10606.0, -3915.0], [-350.0, 1246.0, -1362.0], [-1346.0, 1507.0, -1250.0], [-283.0, -1391.0, -48.0], [3182.0, -2162.0, 5254.0], [-1088.0, -1138.0, 2231.0], [-3805.0, -4076.0, -3065.0], [-441.0, -4847.0, -1385.0], [-184.0, -225.0, -105.0], [88.0, -459.0, 732.0], [1707.0, 4173.0, 474.0], [1451.0, -609.0, 265.0], [-880.0, 85.0, -115.0], [114.0, 3231.0, -3036.0], [1248.0, -973.0, 1632.0], [151.0, 10622.0, 163.0], [-157.0, -513.0, 434.0], [210.0, 259.0, 382.0], [-1317.0, 2706.0, -4077.0], [-677.0, 940.0, -1270.0], [671.0, 2460.0, 7.0]],
 "work": [[14.8], [9.5], [27.6], [70.3], [57.0], [8.4], [15.2], [20.6], [56.1], [8.9], [10.5], [-2.0], [20.2], [13.4], [37.3], [9.5], [-1.0], [0.3], [10.1], [10.2], [-2.0], [12.4], [1.9], [54.9], [-1.1], [1.7], [4.1], [9.4], [5.9]]}

Sum of the work: 484.4 kJ/mol. Energy above the relaxed shape: 500.5 kJ/mol

## C[C@@H]1C[C@@H]1C(N)=O

{"atoms": ["C", "C", "C", "C", "C", "N", "O", "H", "H", "H", "H", "H", "H", "H", "H", "H"],
 "positions": [[0.1435, -0.0925, -0.0508], [0.0428, -0.0065, -0.1118], [0.0185, 0.1353, -0.0612], [-0.0891, 0.0282, -0.0495], [-0.1232, -0.0442, 0.0764], [-0.0775, 0.0124, 0.1936], [-0.1859, -0.1459, 0.0749], [0.2405, -0.0785, -0.0895], [0.115, -0.1964, -0.0665], [0.1442, -0.0797, 0.0561], [0.037, -0.0109, -0.224], [0.0009, 0.2132, -0.1291], [0.0746, 0.1565, 0.0305], [-0.1727, 0.0364, -0.116], [-0.1111, -0.0295, 0.279], [-0.0549, 0.1087, 0.1914]],
 "relaxed_positions": [[0.1422, -0.096, -0.0511], [0.0431, -0.0041, -0.1171], [0.0181, 0.1327, -0.0607], [-0.0885, 0.0268, -0.0497], [-0.1239, -0.0436, 0.0774], [-0.0788, 0.0128, 0.1934], [-0.1866, -0.1477, 0.0765], [0.2423, -0.0788, -0.0903], [0.1159, -0.2002, -0.0683], [0.1448, -0.0796, 0.0566], [0.0368, -0.0129, -0.2247], [-0.0001, 0.215, -0.1281], [0.0742, 0.1584, 0.028], [-0.1737, 0.0351, -0.1154], [-0.1131, -0.028, 0.2786], [-0.0531, 0.1096, 0.1947]],
 "forces": [[-795.0, -1320.0, 856.0], [-674.0, 1785.0, -2620.0], [252.0, -1729.0, 1383.0], [551.0, 13.0, 291.0], [466.0, 1549.0, 605.0], [-179.0, -757.0, -394.0], [-719.0, -1392.0, -70.0], [1040.0, 319.0, -446.0], [121.0, -161.0, -68.0], [202.0, 154.0, 467.0], [89.0, -167.0, 1164.0], [-57.0, 848.0, -628.0], [-265.0, 230.0, -454.0], [-216.0, -82.0, -191.0], [52.0, 164.0, -113.0], [131.0, 546.0, 217.0]],
 "work": [[2.7], [9.0], [2.5], [0.1], [0.6], [0.0], [1.4], [1.1], [0.4], [0.2], [-0.2], [0.5], [0.8], [0.1], [0.1], [0.7]]}

Sum of the work: 20.1 kJ/mol. Energy above the relaxed shape: 19.9 kJ/mol